# Calculated reaction energies (isolated molecules, 298.15 K, from a machine-learned potential, ±0.04 eV)

reaction: reaction enthalpy (eV)
- CC(=O)OCNc1cccc(C(F)(F)F)c1 + O ⇌ CC(=O)O + OCNc1cccc(C(F)(F)F)c1: 0.216
- CC(=O)OCNc1cccc(C(F)(F)F)c1 + O[N+](=O)[O-] ⇌ CC(=O)OCNc1ccc([N+](=O)[O-])c(C(F)(F)F)c1 + O: -0.998
- CC(=O)OCNc1cccc(C(F)(F)F)c1 + ClCl ⇌ CC(=O)OCNc1ccc(Cl)c(C(F)(F)F)c1 + Cl: -1.025
- CC(=O)OCNc1cccc(C(F)(F)F)c1 + ClCl ⇌ CC(=O)OC(Cl)Nc1cccc(C(F)(F)F)c1 + Cl: -1.185
- CC(=O)OCNc1cccc(C(F)(F)F)c1 + C ⇌ CC + O=COCNc1cccc(C(F)(F)F)c1: 0.457
- CC(=O)OCNc1cccc(C(F)(F)F)c1 + O[N+](=O)[O-] ⇌ CC(=O)OCNc1cc([N+](=O)[O-])cc(C(F)(F)F)c1 + O: -1.256
- CC(=O)OCNc1cccc(C(F)(F)F)c1 + ClCl ⇌ O=C(CCl)OCNc1cccc(C(F)(F)F)c1 + Cl: -0.956
- CC(=O)OCNc1cccc(C(F)(F)F)c1 + ClCl ⇌ CC(=O)OCNc1cc(Cl)cc(C(F)(F)F)c1 + Cl: -1.237